Conformers, calculated (gas phase, atoms numbered as in the SMILES, hydrogens last, ±0.4 kJ/mol)

CP(C)[C@@H]1[C@@H](S)[C@@](Br)(C(=O)O)[C@@]1(O)/N=N/c1nnn[nH]1

| conformer | shape | ΔE (kJ/mol) |
| --- | --- | --- |
| 1 | C1-P2-C4-C5 23°; C4-C5-S6-H29 52°; C5-C7-C9-O10 17°; C7-C9-O11-H30 -178°; C7-C12-O13-H31 97° | 0.0 |
| 2 | C1-P2-C4-C5 -45°; C4-C5-S6-H29 50°; C5-C7-C9-O10 51°; C7-C9-O11-H30 0°; C7-C12-O13-H31 -130° | 7.4 |
| 3 | C1-P2-C4-C5 -61°; C4-C5-S6-H29 53°; C5-C7-C9-O10 25°; C7-C9-O11-H30 9°; C7-C12-O13-H31 -140° | 10.6 |
| 4 | C1-P2-C4-C5 -81°; C4-C5-S6-H29 -171°; C5-C7-C9-O10 -113°; C7-C9-O11-H30 -175°; C7-C12-O13-H31 50° | 17.1 |
| 5 | C1-P2-C4-C5 160°; C4-C5-S6-H29 -68°; C5-C7-C9-O10 130°; C7-C9-O11-H30 -177°; C7-C12-O13-H31 93° | 17.2 |

CP(C)[C@@H]1[C@@H](S)[C@](Br)(C(=O)O)[C@@]1(O)/N=N/c1nnn[nH]1

| conformer | shape | ΔE (kJ/mol) |
| --- | --- | --- |
| 1 | C1-P2-C4-C5 -80°; C4-C5-S6-H29 -172°; C5-C7-C9-O10 20°; C7-C9-O11-H30 180°; C7-C12-O13-H31 115°; hydrogen bond O13-H···N15 1.96 Å | 0.0 |
| 2 | C1-P2-C4-C5 167°; C4-C5-S6-H29 -168°; C5-C7-C9-O10 23°; C7-C9-O11-H30 -180°; C7-C12-O13-H31 103° | 3.1 |
| 3 | C1-P2-C4-C5 -94°; C4-C5-S6-H29 -168°; C5-C7-C9-O10 -139°; C7-C9-O11-H30 179°; C7-C12-O13-H31 82° | 5.3 |
| 4 | C1-P2-C4-C5 -159°; C4-C5-S6-H29 52°; C5-C7-C9-O10 12°; C7-C9-O11-H30 177°; C7-C12-O13-H31 -141° | 8.1 |

C=C(C)C1=CCC[C@@H]1c1ccccc1

| conformer | shape | ΔE (kJ/mol) |
| --- | --- | --- |
| 1 | C1-C2-C4-C5 176°; C7-C8-C9-C10 -81° | 0.0 |
| 2 | C1-C2-C4-C5 -169°; C7-C8-C9-C10 103° | 2.9 |
| 3 | C1-C2-C4-C5 43°; C7-C8-C9-C10 104° | 9.3 |
| 4 | C1-C2-C4-C5 35°; C7-C8-C9-C10 108° | 12.1 |